**Isomers of C17H20N2OS (computed, isolated molecules, 298.15 K, machine-learned potential, ±0.013 eV)**

{"isomer": "O[C@H](Cc1ccccc1)[C@H]1c2csnc2[C@H]2CCCN[C@@H]12", "delta_h_relative_to_the_lowest_isomer_listed_ev": 0.000}
{"isomer": "O[C@H](Cc1ccccc1)[C@H]1c2csnc2[C@H]2CCCN[C@H]12", "delta_h_relative_to_the_lowest_isomer_listed_ev": 0.028}
{"isomer": "O[C@H](Cc1ccccc1)[C@H]1c2csnc2[C@@H]2CCCN[C@H]12", "delta_h_relative_to_the_lowest_isomer_listed_ev": 0.033}
{"isomer": "O[C@H](Cc1ccccc1)[C@H]1c2csnc2[C@@H]2CCCN[C@@H]12", "delta_h_relative_to_the_lowest_isomer_listed_ev": 0.048}